Vibrations, calculated (gas phase, harmonic):

**CC[C@H]1Cc2c[nH]nc2[C@@]1(NC)[C@H](Cl)Oc1nnsn1, C11H15ClN6OS**

Vibrational wavenumbers, cm⁻¹: 24, 47, 50, 80, 88, 105, 131, 135, 151, 175, 187, 202, 229, 247, 253, 269, 288, 325, 331, 382, 392, 405, 496, 507, 513, 530, 552, 621, 630, 650, 697, 711, 745, 751, 773, 776, 795, 810, 828, 846, 886, 896, 947, 964, 978, 997, 1015, 1037, 1058, 1071, 1094, 1113, 1127, 1152, 1162, 1170, 1185, 1196, 1215, 1231, 1259, 1272, 1299, 1314, 1332, 1344, 1356, 1376, 1385, 1405, 1416, 1444, 1463, 1469, 1493, 1496, 1499, 1502, 1509, 1513, 1515, 1534, 1538, 1622, 2997, 3020, 3032, 3048, 3057, 3092, 3097, 3102, 3114, 3119, 3127, 3134, 3265, 3531, 3682
Zero-point energy: 7.438 eV
Entropy at 298.15 K (vibrations below 60 cm^-1 counted as 60): 582.9 J/(mol K)
Rotational constants (GHz): 0.372, 0.233, 0.209

**CC[C@H]1Cc2ccsc2C1, C9H12S**

Vibrational wavenumbers, cm⁻¹: 64, 105, 164, 215, 219, 249, 327, 373, 430, 480, 534, 567, 608, 685, 710, 756, 782, 845, 846, 889, 924, 951, 974, 995, 1038, 1077, 1103, 1134, 1152, 1169, 1196, 1226, 1235, 1291, 1300, 1315, 1339, 1364, 1398, 1417, 1423, 1479, 1492, 1495, 1503, 1509, 1514, 1582, 3014, 3016, 3019, 3029, 3036, 3061, 3084, 3091, 3109, 3117, 3215, 3251
Zero-point energy: 5.113 eV
Entropy at 298.15 K (vibrations below 60 cm^-1 counted as 60): 398.0 J/(mol K)
Rotational constants (GHz): 3.017, 0.670, 0.562

**CC[C@H]1Cc2nc(O)cnc2[C@@](C#N)(C=O)S1, C11H11N3O2S**

Vibrational wavenumbers, cm⁻¹: 47, 62, 64, 75, 98, 129, 144, 156, 201, 228, 241, 247, 292, 306, 344, 356, 375, 395, 439, 446, 493, 509, 511, 544, 620, 640, 656, 664, 726, 755, 788, 807, 847, 921, 927, 939, 962, 1000, 1022, 1058, 1071, 1116, 1142, 1149, 1178, 1186, 1211, 1233, 1268, 1283, 1310, 1338, 1359, 1377, 1398, 1400, 1427, 1460, 1470, 1488, 1492, 1507, 1513, 1608, 1636, 1794, 2285, 2982, 3026, 3029, 3039, 3046, 3068, 3080, 3122, 3130, 3205, 3786
Zero-point energy: 5.719 eV
Entropy at 298.15 K (vibrations below 60 cm^-1 counted as 60): 533.2 J/(mol K)
Rotational constants (GHz): 0.606, 0.357, 0.260

**CCC1Cc2nc(S(C)(=O)=O)[nH]c2C1, C9H14N2O2S**

Vibrational wavenumbers, cm⁻¹: 39, 40, 90, 99, 128, 182, 203, 213, 244, 249, 260, 309, 318, 356, 407, 422, 495, 528, 540, 597, 603, 676, 695, 728, 777, 782, 804, 838, 934, 952, 972, 978, 981, 1006, 1016, 1076, 1121, 1136, 1148, 1159, 1185, 1196, 1227, 1254, 1268, 1307, 1328, 1352, 1362, 1369, 1382, 1396, 1417, 1419, 1456, 1460, 1469, 1491, 1493, 1505, 1510, 1514, 1519, 1617, 3019, 3026, 3029, 3036, 3038, 3062, 3062, 3090, 3100, 3111, 3120, 3169, 3180, 3646
Zero-point energy: 6.279 eV
Entropy at 298.15 K (vibrations below 60 cm^-1 counted as 60): 486.8 J/(mol K)
Rotational constants (GHz): 2.097, 0.267, 0.252